Conformers (computed, gas phase, atoms numbered as in the SMILES, hydrogens last, from a machine-learned potential, ±0.004 eV)

C=C(C)/C=C\CCc1ccccc1:

conformer	shape	ΔE (eV)
1	C1-C2-C4-C5 59°; C4-C5-C6-C7 108°; C5-C6-C7-C8 -67°; C6-C7-C8-C9 104°	0.000
2	C1-C2-C4-C5 -178°; C4-C5-C6-C7 107°; C5-C6-C7-C8 -75°; C6-C7-C8-C9 85°	0.005
3	C1-C2-C4-C5 56°; C4-C5-C6-C7 -119°; C5-C6-C7-C8 72°; C6-C7-C8-C9 89°	0.012

CP(C)n1cnnc1C(O)(F)F:

conformer	shape	ΔE (eV)
1	C1-P2-N4-C5 -145°; N7-C8-C9-O10 -10°; C8-C9-O10-H20 8°; hydrogen bond O10-H···N7 2.00 Å	0.000
2	C1-P2-N4-C5 53°; N7-C8-C9-O10 -1°; C8-C9-O10-H20 1°; hydrogen bond O10-H···N7 2.05 Å	0.017
3	C1-P2-N4-C5 75°; N7-C8-C9-O10 -3°; C8-C9-O10-H20 2°; hydrogen bond O10-H···N7 2.06 Å	0.022
4	C1-P2-N4-C5 51°; N7-C8-C9-O10 0°; C8-C9-O10-H20 179°	0.223

COc1cc(Cl)cc(C(F)(F)F)c1:

conformer	shape	ΔE (eV)
1	C1-O2-C3-C4 -180°; C7-C8-C9-F10 151°	0.000
2	C1-O2-C3-C4 1°; C7-C8-C9-F10 -152°	0.004

CP(C)C(=O)Cc1ccccc1:

conformer	shape	ΔE (eV)
1	C1-P2-C4-O5 28°; P2-C4-C6-C7 96°; C4-C6-C7-C8 50°	0.000
2	C1-P2-C4-O5 -34°; P2-C4-C6-C7 51°; C4-C6-C7-C8 54°	0.020
3	C1-P2-C4-O5 124°; P2-C4-C6-C7 -76°; C4-C6-C7-C8 112°	0.034
4	C1-P2-C4-O5 -131°; P2-C4-C6-C7 155°; C4-C6-C7-C8 69°	0.051